One bond to hydrogen stretched or pressed: calculated positions (pm) and forces (nN, ±0.014); atoms in the order of the SMILES, hydrogens last

| molecule | bond | relaxed length (pm) | length (pm) | force on H, away from its neighbour (nN) | energy above the relaxed shape (zJ) |
| --- | --- | --- | --- | --- | --- |
| CC(C)[C@H](Br)CCc1ccc(C#N)cc1 | C9–H28 | 108.1 | 99.5 | 6.275 | 25 |
| CC(=O)CCOCOCC(N)=O | N11–H24 | 100.8 | 110.8 | -5.397 | 30 |
| CN(C)/C=N/OC(=O)C[Si](C)(C)C | C11–H24 | 109.0 | 130.9 | -6.372 | 85 |
| CO/C=N/C(=O)Cc1ccc(N)cc1 | N12–H23 | 100.6 | 110.8 | -5.356 | 30 |
| CO/C(CC(F)(F)F)=N/CC(F)(F)F | C1–H15 | 108.5 | 119.3 | -4.399 | 26 |
| F[C@H]1C[C@@H]1Cl | C3–H7 | 107.8 | 118.6 | -4.501 | 27 |

CC(C)[C@H](Br)CCc1ccc(C#N)cc1

C1: at (-206.0, 140.8, -229.5); force (-0.022, -0.030, 0.033)
C2: at (-188.5, 0.8, -172.1); force (0.036, 0.011, 0.001)
C3: at (-240.6, -104.7, -268.8); force (0.027, 0.020, -0.029)
C4: at (-45.4, -23.8, -125.0); force (-0.036, 0.051, -0.012)
Br5: at (81.8, -12.0, -275.2); force (0.005, -0.006, 0.006)
C6: at (-25.2, -155.8, -53.1); force (0.029, -0.062, -0.023)
C7: at (111.3, -171.1, 14.6); force (-0.009, 0.006, 0.023)
C8: at (137.9, -63.0, 115.7); force (-0.053, 0.021, 0.082)
C9: at (220.5, 45.1, 84.8); force (-2.650, -0.213, 5.442)
C10: at (241.7, 147.2, 176.5); force (-0.097, -0.095, 0.096)
C11: at (179.8, 141.7, 301.4); force (0.009, 0.026, 0.007)
C12: at (201.3, 246.7, 396.8); force (-0.005, -0.042, -0.029)
N13: at (218.6, 331.4, 473.8); force (0.005, 0.042, 0.039)
C14: at (96.9, 34.1, 333.9); force (0.022, 0.008, -0.068)
C15: at (76.6, -66.9, 241.1); force (-0.009, -0.013, 0.058)
H16: at (-154.1, 150.3, -324.7); force (0.025, 0.003, -0.031)
H17: at (-166.6, 216.6, -161.7); force (-0.004, 0.008, 0.006)
H18: at (-311.6, 161.7, -246.2); force (-0.003, 0.001, -0.002)
H19: at (-247.5, -5.2, -79.9); force (-0.010, 0.003, 0.008)
H20: at (-181.3, -105.2, -360.3); force (-0.021, -0.003, 0.017)
H21: at (-238.2, -204.8, -225.9); force (0.001, -0.014, 0.011)
H22: at (-343.8, -82.4, -295.5); force (-0.006, -0.004, -0.007)
H23: at (-14.7, 58.9, -61.0); force (-0.008, -0.016, -0.005)
H24: at (-103.8, -162.9, 22.8); force (-0.008, 0.009, 0.009)
H25: at (-40.0, -238.5, -122.7); force (0.002, 0.035, 0.024)
H26: at (189.5, -170.5, -61.2); force (0.012, -0.007, -0.026)
H27: at (114.6, -268.4, 63.8); force (-0.003, 0.005, -0.006)
H28: at (264.2, 49.3, -4.5); force (2.768, 0.249, -5.626)
H29: at (305.8, 230.6, 152.2); force (0.013, 0.021, -0.015)
H30: at (49.7, 30.3, 431.0); force (-0.006, -0.007, 0.013)
H31: at (12.8, -150.5, 266.7); force (-0.008, -0.009, 0.002)

CC(=O)CCOCOCC(N)=O

C1: at (164.2, 205.0, -50.1); force (0.016, -0.013, 0.022)
C2: at (135.8, 85.0, -135.1); force (-0.117, 0.129, -0.017)
O3: at (211.6, -9.4, -143.1); force (0.114, -0.110, -0.025)
C4: at (4.1, 81.3, -210.7); force (-0.002, 0.077, -0.002)
C5: at (-90.7, -17.8, -146.4); force (-0.044, 0.008, 0.007)
O6: at (-128.5, 34.5, -19.6); force (0.005, -0.009, -0.006)
C7: at (-215.9, -47.9, 51.7); force (-0.006, -0.025, -0.016)
O8: at (-151.9, -151.8, 120.8); force (-0.021, 0.041, -0.004)
C9: at (-68.5, -103.6, 225.3); force (0.004, -0.057, 0.005)
C10: at (73.9, -75.1, 180.0); force (0.149, -0.061, -0.208)
N11: at (123.7, -166.1, 92.9); force (4.316, 1.271, -2.401)
O12: at (137.2, 18.6, 224.9); force (0.037, 0.116, 0.085)
H13: at (84.0, 215.6, 23.1); force (-0.002, -0.004, -0.004)
H14: at (164.3, 294.7, -112.3); force (-0.006, -0.005, -0.009)
H15: at (259.1, 193.7, 1.1); force (0.002, 0.006, 0.007)
H16: at (25.1, 48.6, -312.5); force (0.000, -0.009, 0.006)
H17: at (-43.1, 179.6, -213.6); force (0.024, -0.037, 0.003)
H18: at (-41.2, -114.5, -135.2); force (0.015, -0.031, 0.013)
H19: at (-180.0, -31.2, -208.0); force (0.009, 0.005, -0.007)
H20: at (-267.1, 17.5, 122.4); force (0.010, -0.012, -0.011)
H21: at (-287.1, -96.5, -15.3); force (0.005, 0.012, 0.021)
H22: at (-108.4, -11.9, 268.6); force (0.004, 0.006, -0.007)
H23: at (-65.8, -181.1, 301.8); force (-0.001, 0.007, 0.003)
H24: at (215.4, -138.2, 37.3); force (-4.519, -1.262, 2.669)
H25: at (58.4, -226.7, 46.7); force (0.012, -0.042, -0.121)

CN(C)/C=N/OC(=O)C[Si](C)(C)C

C1: at (171.9, 334.3, -213.4); force (0.042, 0.001, 0.039)
N2: at (39.2, 350.6, -157.5); force (-0.026, 0.037, 0.013)
C3: at (-6.6, 487.2, -142.4); force (0.067, 0.002, 0.015)
C4: at (0.1, 261.1, -62.7); force (0.023, -0.043, -0.019)
N5: at (71.0, 157.4, -35.6); force (-0.019, 0.034, 0.006)
O6: at (-5.3, 77.4, 54.6); force (0.006, -0.006, -0.020)
C7: at (70.2, -19.4, 114.4); force (-0.045, -0.034, 0.029)
O8: at (188.8, -31.0, 101.6); force (0.036, 0.043, -0.002)
C9: at (-19.1, -110.6, 191.8); force (0.046, -0.011, -0.003)
Si10: at (-55.9, -267.1, 91.4); force (0.152, 0.213, -0.132)
C11: at (101.3, -365.5, 74.5); force (3.858, 3.125, -2.400)
C12: at (-185.2, -364.5, 184.6); force (0.034, -0.048, 0.007)
C13: at (-120.1, -216.5, -76.2); force (-0.015, -0.034, 0.028)
H14: at (180.6, 397.9, -301.2); force (-0.002, 0.008, -0.024)
H15: at (186.6, 230.4, -241.4); force (-0.005, -0.009, -0.010)
H16: at (249.7, 361.3, -141.3); force (-0.020, -0.007, -0.015)
H17: at (56.9, 544.7, -74.1); force (-0.023, -0.020, -0.022)
H18: at (-108.3, 487.5, -104.0); force (-0.033, 0.000, 0.014)
H19: at (-6.2, 536.2, -239.6); force (0.000, 0.001, -0.008)
H20: at (-95.2, 280.2, -14.4); force (-0.006, -0.001, 0.010)
H21: at (-112.6, -60.9, 217.1); force (-0.034, 0.018, 0.011)
H22: at (32.6, -139.7, 283.2); force (-0.002, 0.002, -0.007)
H23: at (85.5, -454.0, 12.7); force (0.224, 0.122, -0.147)
H24: at (194.9, -292.6, 19.2); force (-4.540, -3.549, 2.720)
H25: at (137.8, -398.4, 171.8); force (0.270, 0.138, -0.070)
H26: at (-207.6, -458.0, 133.2); force (-0.009, -0.013, -0.005)
H27: at (-151.0, -389.3, 285.1); force (-0.005, -0.003, 0.007)
H28: at (-278.2, -308.3, 193.6); force (0.017, 0.016, -0.004)
H29: at (-143.0, -304.3, -136.9); force (-0.004, 0.012, -0.005)
H30: at (-46.2, -156.8, -129.8); force (0.023, 0.004, -0.005)
H31: at (-210.9, -156.8, -67.5); force (-0.011, -0.002, 0.002)

CO/C=N/C(=O)Cc1ccc(N)cc1

C1: at (-150.9, -315.2, 197.8); force (-0.023, 0.014, 0.012)
O2: at (-143.9, -191.0, 268.8); force (-0.010, -0.029, -0.010)
C3: at (-172.0, -83.2, 197.4); force (0.020, 0.007, 0.024)
N4: at (-200.0, -86.5, 73.4); force (-0.012, 0.012, -0.021)
C5: at (-232.8, 38.5, 16.8); force (-0.057, 0.053, 0.059)
O6: at (-302.1, 121.0, 72.2); force (0.062, -0.080, -0.060)
C7: at (-173.1, 59.1, -120.5); force (-0.051, 0.039, -0.015)
C8: at (-23.9, 77.4, -108.8); force (-0.036, -0.012, -0.020)
C9: at (28.6, 199.0, -65.1); force (0.018, -0.010, 0.014)
C10: at (165.3, 216.7, -49.7); force (0.064, 0.074, 0.028)
C11: at (253.8, 112.4, -77.8); force (0.112, -0.098, -0.154)
N12: at (391.2, 128.3, -57.1); force (2.862, -3.268, -2.538)
C13: at (201.8, -9.6, -120.8); force (-0.103, -0.029, -0.003)
C14: at (64.7, -26.4, -135.9); force (0.077, 0.019, 0.031)
H15: at (-126.8, -391.6, 270.7); force (-0.002, 0.004, 0.009)
H16: at (-79.2, -315.3, 116.1); force (0.016, 0.002, -0.021)
H17: at (-250.8, -329.8, 157.5); force (0.013, -0.001, 0.010)
H18: at (-166.8, 7.5, 257.0); force (-0.003, 0.003, 0.002)
H19: at (-220.2, 146.8, -164.5); force (0.021, -0.019, 0.011)
H20: at (-195.3, -28.3, -181.6); force (0.008, -0.009, 0.001)
H21: at (-38.5, 280.9, -42.7); force (-0.013, 0.020, 0.003)
H22: at (204.0, 312.0, -15.6); force (-0.018, -0.035, -0.020)
H23: at (454.3, 60.8, -118.2); force (-3.078, 3.354, 2.826)
H24: at (423.0, 223.5, -63.5); force (0.125, -0.003, -0.149)
H25: at (269.0, -91.7, -142.5); force (0.018, 0.005, -0.015)
H26: at (26.3, -121.9, -169.2); force (-0.008, -0.012, -0.004)

CO/C(CC(F)(F)F)=N/CC(F)(F)F

C1: at (-87.6, 54.6, 267.1); force (0.396, -1.010, 3.812)
O2: at (2.6, -31.5, 197.4); force (-0.015, -0.029, 0.185)
C3: at (6.6, -16.0, 64.5); force (-0.025, 0.053, -0.042)
C4: at (107.5, -111.1, 4.8); force (0.015, 0.020, 0.001)
C5: at (246.3, -52.0, -2.3); force (-0.011, -0.031, -0.002)
F6: at (331.8, -140.5, -54.4); force (-0.004, 0.017, 0.017)
F7: at (292.6, -16.7, 117.5); force (-0.005, 0.001, -0.020)
F8: at (249.7, 57.1, -80.1); force (0.002, 0.007, 0.004)
N9: at (-68.1, 68.6, 6.8); force (0.003, 0.004, 0.000)
C10: at (-63.5, 83.6, -136.5); force (0.051, -0.042, 0.001)
C11: at (-181.5, 13.8, -200.2); force (-0.027, 0.029, 0.027)
F12: at (-298.4, 57.8, -154.4); force (0.010, -0.003, 0.003)
F13: at (-177.1, -118.5, -178.3); force (0.006, -0.011, 0.007)
F14: at (-180.1, 32.2, -332.6); force (0.005, -0.001, -0.032)
H15: at (-76.4, 25.4, 382.2); force (-0.409, 1.079, -4.245)
H16: at (-60.6, 158.6, 250.7); force (0.042, -0.021, 0.135)
H17: at (-189.4, 38.6, 232.5); force (0.001, -0.061, 0.135)
H18: at (79.1, -141.1, -95.6); force (-0.001, -0.006, -0.003)
H19: at (113.1, -199.6, 67.5); force (0.006, -0.023, 0.011)
H20: at (-71.8, 189.2, -161.4); force (-0.012, 0.006, -0.003)
H21: at (26.2, 44.8, -185.0); force (-0.029, 0.020, 0.005)

F[C@H]1C[C@@H]1Cl

F1: at (-143.4, -81.9, 107.8); force (0.011, 0.008, -0.018)
C2: at (-32.9, -73.6, 28.3); force (0.010, -0.098, -0.054)
C3: at (-33.0, 29.4, -79.6); force (1.950, -0.996, -3.623)
C4: at (52.1, 46.9, 43.5); force (0.071, -0.002, -0.089)
Cl5: at (225.7, 30.2, 31.4); force (0.007, -0.003, 0.026)
H6: at (13.6, -169.5, 11.6); force (-0.006, 0.015, 0.016)
H7: at (21.2, 2.1, -181.5); force (-2.061, 1.052, 3.861)
H8: at (-119.7, 93.2, -86.8); force (0.026, -0.004, -0.115)
H9: at (21.5, 120.6, 116.0); force (-0.008, 0.028, -0.002)